Effects of one substituent (computed, isolated molecules, 298.15 K, machine-learned potential, ±0.6 kcal/mol)

Bond dissociation enthalpy

substituent	molecule	product	bond dissociation enthalpy (kcal/mol)
isopropyl	CC(C)c1cccc(O)c1	CC(C)c1[c]ccc(O)c1 + [H]	113.1
methoxy	COc1cccc(O)c1	COc1[c]ccc(O)c1 + [H]	113.7
acetamido	CC(=O)Nc1cccc(O)c1	CC(=O)Nc1[c]ccc(O)c1 + [H]	114.1
carboxy	O=C(O)c1cccc(O)c1	O=C(O)c1[c]ccc(O)c1 + [H]	114.9
nitro	O=[N+]([O-])c1cccc(O)c1	O=[N+]([O-])c1[c]ccc(O)c1 + [H]	116.5

substituent	molecule	product	bond dissociation enthalpy (kcal/mol)
cyclopropyl	CC(=O)OCC(=O)N(C)CC1CC1	CC(=O)OC[C]=O + C[N]CC1CC1	91.3
dimethylamino	CC(=O)OCC(=O)N(C)CN(C)C	CC(=O)OC[C]=O + C[N]CN(C)C	92.2
bromo	CC(=O)OCC(=O)N(C)CBr	CC(=O)OC[C]=O + C[N]CBr	92.5
phenyl	CC(=O)OCC(=O)N(C)Cc1ccccc1	CC(=O)OC[C]=O + C[N]Cc1ccccc1	93.0
methylthio	CSCN(C)C(=O)COC(C)=O	C[N]CSC + CC(=O)OC[C]=O	93.0

Deprotonation enthalpy

substituent	molecule	product	deprotonation enthalpy (kcal/mol)
methylsulfonyl	CS(=O)(=O)CNS(=O)(=O)c1cccc(C#N)c1	CS(=O)(=O)C[N-]S(=O)(=O)c1cccc(C#N)c1	319.9
trifluoromethyl	N#Cc1cccc(S(=O)(=O)NCC(F)(F)F)c1	N#Cc1cccc(S(=O)(=O)[N-]CC(F)(F)F)c1	325.0
hydroxymethyl	N#Cc1cccc(S(=O)(=O)NCCO)c1	N#Cc1cccc(S(=O)(=O)[N-]CCO)c1	328.6
methylthio	CSCNS(=O)(=O)c1cccc(C#N)c1	CSC[N-]S(=O)(=O)c1cccc(C#N)c1	329.6
isopropyl	CC(C)CNS(=O)(=O)c1cccc(C#N)c1	CC(C)C[N-]S(=O)(=O)c1cccc(C#N)c1	333.9